# Bond dissociation enthalpy by substituent (computed, gas phase, 298.15 K, ±3 kJ/mol)

substituent,molecule,product,bond dissociation enthalpy (kJ/mol)
methoxy,CONC(=S)NC(F)(F)F,CO[NH] + FC(F)(F)N[C]=S,303.0
amino,NNC(=S)NC(F)(F)F,[NH]N + FC(F)(F)N[C]=S,322.4
4-chlorophenyl,FC(F)(F)NC(=S)Nc1ccc(Cl)cc1,FC(F)(F)N[C]=S + [NH]c1ccc(Cl)cc1,322.4
nitro,O=[N+]([O-])NC(=S)NC(F)(F)F,[NH][N+](=O)[O-] + FC(F)(F)N[C]=S,361.0
cyclopropyl,FC(F)(F)NC(=S)NC1CC1,FC(F)(F)N[C]=S + [NH]C1CC1,369.9
trifluoromethyl,FC(F)(F)NC(=S)NC(F)(F)F,[NH]C(F)(F)F + FC(F)(F)N[C]=S,372.0
H,NC(=S)NC(F)(F)F,[NH2] + FC(F)(F)N[C]=S,399.1